**Geometry (computed, gas phase, Å, at the energy minimum)**

29
C9H17NO2
H 0.44 -1.99 1.32
H 1.63 -0.09 0.75
C -0.31 0.10 2.99
H -2.74 0.87 1.95
C 1.26 0.19 -1.95
O -1.14 0.75 -0.44
H 1.68 -0.91 -4.38
H 0.91 2.16 -1.20
H -1.00 -2.43 2.24
H -2.87 -0.77 2.59
O 1.37 -0.98 -1.68
H 2.53 1.53 -0.92
H -2.96 -0.48 0.84
C -0.42 0.44 0.49
C 0.92 0.66 -3.35
H -1.11 -2.16 0.50
N 0.82 -0.37 -4.36
H 0.10 -1.02 -4.09
C -0.63 -1.82 1.41
C 1.47 1.27 -0.91
H 1.67 1.40 -3.65
C -0.96 -0.35 1.68
H -0.74 -0.46 3.82
C 1.05 0.79 0.46
C -2.48 -0.17 1.77
H -0.02 1.20 -3.28
H 0.77 -0.08 2.99
H 1.24 1.55 1.22
H -0.48 1.16 3.18

Structure: CC(C)(C)C(=O)CCC(=O)CN

35
C16H18O
H 2.18 -1.68 -1.36
H 4.49 -1.43 0.45
C -1.70 -1.76 0.89
C 3.71 -0.78 0.06
H 4.11 -0.21 -0.78
C -2.70 -3.11 2.64
C -1.82 3.15 -0.52
C -1.25 3.77 -1.63
H -0.91 -2.02 2.91
C 1.66 -0.19 0.29
H 0.09 1.02 -3.11
C -1.72 1.78 -0.35
H -2.52 -2.09 0.25
H -2.35 3.75 0.21
H 2.17 -2.32 0.30
H -0.10 3.46 -3.42
C -0.93 -0.50 -1.11
H -0.08 -0.86 -1.70
H 2.91 -0.30 2.05
C -0.56 3.00 -2.56
O 0.39 -0.27 2.29
C 0.41 -0.43 1.09
C 2.36 -1.44 -0.31
C -0.79 -0.94 0.33
C -1.71 -2.30 2.23
C -0.45 1.62 -2.39
H -2.16 1.31 0.52
H -1.81 -0.98 -1.53
H 3.25 1.17 1.12
H 1.46 0.55 -0.49
C 2.96 0.13 1.05
H -1.32 4.84 -1.76
H -3.51 -3.38 1.98
C -1.03 1.00 -1.28
H -2.71 -3.52 3.64

Structure: C=C/C=C(/Cc1ccccc1)C(=O)C1CCC1

22
C5H14NOP
C -0.81 -1.80 1.33
H 1.72 3.03 -1.00
H -0.07 0.03 2.61
C -0.70 -0.36 0.85
O 0.15 0.36 1.73
H 1.36 0.42 -2.90
C 0.48 1.06 -2.92
H 0.73 1.98 -3.44
H -0.31 0.56 -3.48
H -1.71 0.09 0.86
H -2.21 -1.63 2.81
N -1.22 -1.79 2.73
P -0.11 1.46 -1.23
C 1.47 2.08 -0.53
H 0.18 -2.26 1.26
H -0.78 -0.84 -1.23
C -0.14 -0.26 -0.56
H 0.86 -0.70 -0.58
H -1.49 -2.35 0.67
H 2.28 1.37 -0.69
H -1.03 -2.68 3.17
H 1.35 2.24 0.54

Structure: CP(C)C[C@H](O)CN

15
C5H6ClNOS
C -1.92 0.67 1.73
H 2.85 -1.99 -0.33
H -1.24 -1.19 -0.11
N -1.87 0.54 2.88
S 1.06 1.54 0.24
C -1.04 -0.17 -0.42
H -1.21 -0.12 -1.50
C 0.42 0.12 -0.20
Cl 3.16 -0.35 -1.98
H 2.87 -0.31 0.35
C -1.98 0.80 0.28
O 1.11 -1.01 -0.47
C 2.52 -0.96 -0.44
H -1.73 1.83 0.01
H -3.01 0.61 -0.04

Structure: N#CCCC(=S)OCCl